Reaction enthalpies from bond strengths (calculated, isolated molecules, 298.15 K, bond dissociation enthalpies in kJ/mol, ±2 kJ/mol)

NCC1CC(Cl)CO1 + hydrogen peroxide, OO → OC1CC(Cl)CO1 + NCO: ΔH -252.3 kJ/mol
  broken: C-C in NCC1CC(Cl)CO1 337.3, O-O in hydrogen peroxide, OO 209.5
  formed: C-O in OC1CC(Cl)CO1 412.5, C-O in NCO 386.6

NCC1COC(CN)C1 + hydrogen fluoride, F → NCC1CC(F)CO1 + methylamine, CN: ΔH 44.0 kJ/mol
  broken: C-C in NCC1COC(CN)C1 336.4, F-H in hydrogen fluoride, F 570.3
  formed: C-F in NCC1CC(F)CO1 474.9, C-H in methylamine, CN 387.8

NCC1COC(N)C1 + hydrogen chloride, Cl → NCl + NCC1CCOC1: ΔH 154.3 kJ/mol
  broken: N-C in NCC1COC(N)C1 370.5, Cl-H in hydrogen chloride, Cl 431.1
  formed: N-Cl in NCl 256.4, C-H in NCC1CCOC1 390.9